Calculated effects of one substituent (isolated molecules, 298.15 K, ±0.02 eV):

**Bond dissociation enthalpy**

substituent: molecule; product; bond dissociation enthalpy (eV)
isopropyl: COC(=O)N1CCOC(C(C)C)C1; COC(=O)N1C[CH]OC(C(C)C)C1 + [H]; 4.229
aminomethyl: COC(=O)N1CCOC(CN)C1; COC(=O)N1C[CH]OC(CN)C1 + [H]; 4.231
nitro: COC(=O)N1CCOC([N+](=O)[O-])C1; COC(=O)N1C[CH]OC([N+](=O)[O-])C1 + [H]; 4.278
carbamoyl: COC(=O)N1CCOC(C(N)=O)C1; COC(=O)N1C[CH]OC(C(N)=O)C1 + [H]; 4.310
formyl: COC(=O)N1CCOC(C=O)C1; COC(=O)N1C[CH]OC(C=O)C1 + [H]; 4.233

**Proton affinity**

substituent: molecule; product; proton affinity (eV)
isopropyl: CC(C)c1ncc(Br)cn1; CC(C)c1ncc(Br)c[nH+]1; 9.322
trifluoromethyl: FC(F)(F)c1ncc(Br)cn1; FC(F)(F)c1ncc(Br)c[nH+]1; 8.669
cyano: N#Cc1ncc(Br)cn1; N#Cc1ncc(Br)c[nH+]1; 8.471
H: Brc1cncnc1; Brc1cnc[nH+]c1; 8.999
methylsulfonyl: CS(=O)(=O)c1ncc(Br)cn1; CS(=O)(=O)c1ncc(Br)c[nH+]1; 8.949

substituent: molecule; product; proton affinity (eV)
acetoxy: CC(=O)ON1CCN(S(C)(=O)=O)CC1; CC(=O)O[NH+]1CCN(S(C)(=O)=O)CC1; 9.527
cyclopropyl: CS(=O)(=O)N1CCN(C2CC2)CC1; CS(=O)(=O)N1CC[NH+](C2CC2)CC1; 9.630
methyl: CN1CCN(S(C)(=O)=O)CC1; C[NH+]1CCN(S(C)(=O)=O)CC1; 9.808
chloro: CS(=O)(=O)N1CCN(Cl)CC1; CS(=O)(=O)N1CC[NH+](Cl)CC1; 9.112
aminomethyl: CS(=O)(=O)N1CCN(CN)CC1; CS(=O)(=O)N1CC[NH+](CN)CC1; 9.938